Geometry of O=C(O)c1ccncc1, C6H5NO2 (computed, gas phase, Å, at the energy minimum)

Rotational constants (GHz): 4.060, 1.228, 0.943

14
C6H5NO2
H 1.822 1.188 -0.470
H -0.589 -2.812 0.934
N 1.249 -1.970 0.574
C -0.817 -0.776 0.289
C -0.811 1.627 -0.481
C -0.124 0.361 -0.110
C -0.083 -1.910 0.619
C 1.264 0.316 -0.163
O -0.245 2.634 -0.819
H 2.978 -0.939 0.158
H -1.895 -0.780 0.342
H -2.496 2.397 -0.659
O -2.152 1.533 -0.401
C 1.899 -0.868 0.187